# Calculated bond strengths (gas phase, 298.15 K, ±0.02 eV)

## CN(C)C1CCCSC1

bond: radicals formed; bond dissociation enthalpy (eV)
C-N: methyl radical, [CH3] + C[N]C1CCCSC1; 3.309
C-N: C[N]C + [CH]1CCCSC1; 3.321
C-H: CN(C)[C]1CCCSC1 + hydrogen atom, [H]; 3.940
C-H: [CH2]N(C)C1CCCSC1 + hydrogen atom, [H]; 3.945
C-H: CN(C)C1[CH]SCCC1 + hydrogen atom, [H]; 4.040
C-H: CN(C)C1CC[CH]SC1 + hydrogen atom, [H]; 4.073
C-H: CN(C)C1C[CH]CSC1 + hydrogen atom, [H]; 4.244
C-H: CN(C)C1[CH]CCSC1 + hydrogen atom, [H]; 4.292

## CN(C)C1CCNC1CO

C-N: methyl radical, [CH3] + C[N]C1CCNC1CO; 3.376
C-N: C[N]C + OCC1[CH]CCN1; 3.381
C-C: CN(C)C1[CH]NCC1 + [CH2]O; 3.571
C-H: CN(C)[C]1CCNC1CO + hydrogen atom, [H]; 3.934
C-H: CN(C)C1CCN[C]1CO + hydrogen atom, [H]; 3.979
C-H: CN(C)C1C[CH]NC1CO + hydrogen atom, [H]; 4.035
C-H: CN(C)C1CCNC1[CH]O + hydrogen atom, [H]; 4.056
C-H: [CH2]N(C)C1CCNC1CO + hydrogen atom, [H]; 4.096
N-H: CN(C)C1CC[N]C1CO + hydrogen atom, [H]; 4.098
C-O: [CH2]C1NCCC1N(C)C + hydroxyl radical, [OH]; 4.259
C-H: CN(C)C1[CH]CNC1CO + hydrogen atom, [H]; 4.269
O-H: CN(C)C1CCNC1C[O] + hydrogen atom, [H]; 4.682

## CN(C)C1CCNN1

C-N: C[N]C + [CH]1CCNN1; 3.299
N-H: CN(C)C1CC[N]N1 + hydrogen atom, [H]; 3.363
N-H: CN(C)C1CCN[N]1 + hydrogen atom, [H]; 3.403
C-N: methyl radical, [CH3] + C[N]C1CCNN1; 3.433
C-H: CN(C)[C]1CCNN1 + hydrogen atom, [H]; 3.927
C-H: CN(C)C1C[CH]NN1 + hydrogen atom, [H]; 4.040
C-H: [CH2]N(C)C1CCNN1 + hydrogen atom, [H]; 4.046
C-H: CN(C)C1[CH]CNN1 + hydrogen atom, [H]; 4.255

## CN(C)C1CCOC(Cl)CC1

C-N: C[N]C + ClC1CC[CH]CCO1; 3.330
C-N: methyl radical, [CH3] + C[N]C1CCOC(Cl)CC1; 3.334
C-Cl: CN(C)C1CC[CH]OCC1 + chlorine atom, [Cl]; 3.648
C-H: CN(C)[C]1CCOC(Cl)CC1 + hydrogen atom, [H]; 3.989
C-H: [CH2]N(C)C1CCOC(Cl)CC1 + hydrogen atom, [H]; 4.023
C-H: CN(C)C1CCO[C](Cl)CC1 + hydrogen atom, [H]; 4.175
C-H: CN(C)C1C[CH]C(Cl)OCC1 + hydrogen atom, [H]; 4.218
C-H: CN(C)C1[CH]CC(Cl)OCC1 + hydrogen atom, [H]; 4.266
C-H: CN(C)C1C[CH]OC(Cl)CC1 + hydrogen atom, [H]; 4.274
C-H: CN(C)C1[CH]COC(Cl)CC1 + hydrogen atom, [H]; 4.275

## CN(C)C1CCOCC1N

C-N: methyl radical, [CH3] + C[N]C1CCOCC1N; 3.356
C-N: C[N]C + NC1[CH]CCOC1; 3.419
C-N: CN(C)C1[CH]COCC1 + amino radical, [NH2]; 3.826
C-H: CN(C)C1CCOC[C]1N + hydrogen atom, [H]; 3.959
C-H: [CH2]N(C)C1CCOCC1N + hydrogen atom, [H]; 3.983
C-H: CN(C)[C]1CCOCC1N + hydrogen atom, [H]; 4.003
C-H: CN(C)C1C[CH]OCC1N + hydrogen atom, [H]; 4.166
C-H: CN(C)C1CCO[CH]C1N + hydrogen atom, [H]; 4.185
C-H: CN(C)C1[CH]COCC1N + hydrogen atom, [H]; 4.339
N-H: CN(C)C1CCOCC1[NH] + hydrogen atom, [H]; 4.343

## CN(C)C1CCSC1

C-N: C[N]C + [CH]1CCSC1; 3.361
C-N: methyl radical, [CH3] + C[N]C1CCSC1; 3.387
C-H: CN(C)C1[CH]SCC1 + hydrogen atom, [H]; 3.936
C-H: CN(C)C1C[CH]SC1 + hydrogen atom, [H]; 3.943
C-H: CN(C)[C]1CCSC1 + hydrogen atom, [H]; 3.958
C-H: [CH2]N(C)C1CCSC1 + hydrogen atom, [H]; 4.013
C-H: CN(C)C1[CH]CSC1 + hydrogen atom, [H]; 4.315